**Interaction energies, calculated (isolated molecules, molecules kept rigid in the shapes that they have in contact, zero with the same shapes far apart, ±0.004 eV)**

C=CCO[SiH3] and S (hydrogen sulfide), Si···S

distance (Å): interaction energy (eV)
3.50: -0.083
3.70: -0.135
3.90: -0.147
4.10: -0.140
4.30: -0.126
4.60: -0.100
4.90: -0.077
5.40: -0.049
5.90: -0.030
6.90: -0.011
7.90: -0.004
9.90: -0.001

CC(N)=O (acetamide) and NN (hydrazine), H···N

1.58: -0.184
1.78: -0.421
1.98: -0.474
2.18: -0.446
2.38: -0.386
2.68: -0.291
2.98: -0.212
3.48: -0.123
3.98: -0.073
4.98: -0.029
5.98: -0.013
7.98: -0.004

COC (dimethyl ether) and O=c1cc[nH]c(=O)[nH]1 (uracil), O···H

1.42: -0.121
1.62: -0.363
1.82: -0.415
2.02: -0.388
2.22: -0.335
2.52: -0.254
2.82: -0.188
3.32: -0.115
3.82: -0.074
4.82: -0.035
5.82: -0.019
7.82: -0.008

[Br-] (bromide) and C=C (ethylene), Br···C

3.37: -0.135
3.57: -0.188
3.77: -0.200
3.97: -0.193
4.17: -0.176
4.47: -0.147
4.77: -0.119
5.27: -0.083
5.77: -0.058
6.77: -0.030
7.77: -0.018
9.77: -0.009